Calculated enthalpies of isomers of C4H7NOS (gas phase, 298.15 K, ±0.17 kcal/mol)

| isomer | ΔH relative to the lowest isomer listed (kcal/mol) |
| --- | --- |
| C[C@H](C#N)[S@@](C)=O | 0.0 |
| C[C@H](C#N)[S@](C)=O | 0.5 |